Relaxed molecules: calculated positions (Å); atoms in the order of the SMILES, hydrogens last

## OB(O)[C@@H]1CC[C@H]1c1ccc(C(F)(F)F)cc1

O1: at (-2.433, 2.362, -2.859)
B2: at (-1.516, 1.602, -2.198)
O3: at (-0.228, 1.754, -2.616)
C4: at (-1.886, 0.635, -1.011)
C5: at (-3.191, 0.771, -0.183)
C6: at (-2.382, 0.389, 1.075)
C7: at (-1.095, 0.810, 0.328)
C8: at (0.188, 0.060, 0.510)
C9: at (0.232, -1.334, 0.409)
C10: at (1.426, -2.022, 0.554)
C11: at (2.603, -1.321, 0.803)
C12: at (3.898, -2.067, 0.908)
F13: at (4.438, -2.292, -0.299)
F14: at (3.738, -3.262, 1.487)
F15: at (4.809, -1.396, 1.620)
C16: at (2.582, 0.064, 0.901)
C17: at (1.378, 0.744, 0.756)
H18: at (-3.321, 2.230, -2.530)
H19: at (0.389, 1.211, -2.122)
H20: at (-1.777, -0.409, -1.325)
H21: at (-3.526, 1.809, -0.132)
H22: at (-4.034, 0.139, -0.452)
H23: at (-2.605, 0.895, 2.011)
H24: at (-2.400, -0.689, 1.235)
H25: at (-0.912, 1.873, 0.500)
H26: at (-0.677, -1.889, 0.217)
H27: at (1.447, -3.100, 0.481)
H28: at (3.496, 0.607, 1.095)
H29: at (1.361, 1.824, 0.838)

Aromatic bonds: C8:C9, C8:C17, C9:C10, C10:C11, C11:C16, C16:C17

Angles: O1–B2–O3 115°, O1–B2–C4 123°, O3–B2–C4 121°, B2–C4–C5 123°, B2–C4–C7 117°, C5–C4–C7 88°, C4–C5–C6 88°, C5–C6–C7 89°, C4–C7–C6 88°, C4–C7–C8 119°, C6–C7–C8 121°, C7–C8–C9 121°, C7–C8–C17 120°, C9–C8–C17 118°, C8–C9–C10 121°, C9–C10–C11 120°, C10–C11–C12 120°, C10–C11–C16 120°, C12–C11–C16 120°, C11–C12–F13 112°, C11–C12–F14 112°, C11–C12–F15 112°, F13–C12–F14 107°, F13–C12–F15 107°, F14–C12–F15 107°, C11–C16–C17 120°, C8–C17–C16 121°

## C#CC[C@@H]1CC[C@@H](B(O)O)C1=O

C1: at (-3.115, 0.265, -3.108)
C2: at (-1.977, 0.367, -2.723)
C3: at (-0.611, 0.474, -2.219)
C4: at (-0.471, -0.117, -0.821)
C5: at (-1.247, 0.565, 0.303)
C6: at (-0.493, 0.148, 1.572)
C7: at (0.984, 0.196, 1.159)
B8: at (2.047, -0.676, 1.947)
O9: at (3.180, -1.118, 1.348)
O10: at (1.807, -0.961, 3.255)
C11: at (0.967, -0.091, -0.325)
O12: at (1.946, -0.274, -1.020)
H13: at (-4.112, 0.178, -3.461)
H14: at (-0.315, 1.525, -2.197)
H15: at (0.077, -0.033, -2.894)
H16: at (-0.752, -1.177, -0.854)
H17: at (-1.185, 1.651, 0.175)
H18: at (-2.298, 0.292, 0.313)
H19: at (-0.709, 0.786, 2.424)
H20: at (-0.768, -0.871, 1.852)
H21: at (1.343, 1.234, 1.230)
H22: at (3.182, -0.882, 0.409)
H23: at (2.517, -1.482, 3.637)

Double bond: C11=O12
Triple bond: C1#C2

Angles: C1–C2–C3 178°, C2–C3–C4 112°, C3–C4–C5 117°, C3–C4–C11 112°, C5–C4–C11 103°, C4–C5–C6 104°, C5–C6–C7 104°, C6–C7–B8 120°, C6–C7–C11 104°, B8–C7–C11 113°, C7–B8–O9 121°, C7–B8–O10 118°, O9–B8–O10 120°, C4–C11–C7 110°, C4–C11–O12 125°, C7–C11–O12 126°

C7 [C@@H]: H21, B8, C11 clockwise seen from C6